Conformers of COC(=O)[C@H]1CCC[C@@H](S(=O)(=O)Nc2ccccc2)C1, calculated (gas phase, atoms numbered as in the SMILES, hydrogens last, from a machine-learned potential, ±0.4 kJ/mol)

conformer: shape | relative energy (kJ/mol)
- 1: C1-O2-C3-O4 1°; O2-C3-C5-C6 82°; C8-C9-S10-O11 -173°; C9-S10-N13-C14 -63°; S10-N13-C14-C15 -56°; C3 on C5 equatorial; S10 on C9 equatorial | 0.0
- 2: C1-O2-C3-O4 -1°; O2-C3-C5-C6 166°; C8-C9-S10-O11 52°; C9-S10-N13-C14 -52°; S10-N13-C14-C15 -49°; C3 on C5 equatorial; S10 on C9 equatorial | 0.3
- 3: C1-O2-C3-O4 0°; O2-C3-C5-C6 153°; C8-C9-S10-O11 -44°; C9-S10-N13-C14 -64°; S10-N13-C14-C15 129°; C3 on C5 equatorial; S10 on C9 equatorial | 2.6
- 4: C1-O2-C3-O4 1°; O2-C3-C5-C6 80°; C8-C9-S10-O11 50°; C9-S10-N13-C14 69°; S10-N13-C14-C15 49°; C3 on C5 equatorial; S10 on C9 equatorial | 6.8
- 5: C1-O2-C3-O4 -2°; O2-C3-C5-C6 164°; C8-C9-S10-O11 -59°; C9-S10-N13-C14 88°; S10-N13-C14-C15 -92°; C3 on C5 equatorial; S10 on C9 equatorial | 10.4